**Bond lengths and angles, calculated (gas phase, atoms numbered as in the SMILES, hydrogens last)**

**CN(C)[C@H]1C[C@H]2CCC[C@@H](C(=O)O)[C@@H]2O1**

{"bond": "C1-N2", "length_angstrom": 1.455}
{"bond": "N2-C3", "length_angstrom": 1.457}
{"bond": "N2-C4", "length_angstrom": 1.426}
{"bond": "C4-C5", "length_angstrom": 1.537}
{"bond": "C5-C6", "length_angstrom": 1.521}
{"bond": "C6-C7", "length_angstrom": 1.515}
{"bond": "C7-C8", "length_angstrom": 1.533}
{"bond": "C8-C9", "length_angstrom": 1.531}
{"bond": "C9-C10", "length_angstrom": 1.532}
{"bond": "C10-C11", "length_angstrom": 1.523}
{"bond": "C11=O12", "length_angstrom": 1.201}
{"bond": "C11-O13", "length_angstrom": 1.344}
{"bond": "C10-C14", "length_angstrom": 1.514}
{"bond": "C14-O15", "length_angstrom": 1.424}
{"bond": "O15-C4", "length_angstrom": 1.471}
{"bond": "C14-C6", "length_angstrom": 1.513}
{"bond": "C1-H16", "length_angstrom": 1.097}
{"bond": "C1-H17", "length_angstrom": 1.087}
{"bond": "C1-H18", "length_angstrom": 1.088}
{"bond": "C3-H19", "length_angstrom": 1.097}
{"bond": "C3-H20", "length_angstrom": 1.088}
{"bond": "C3-H21", "length_angstrom": 1.088}
{"bond": "C4-H22", "length_angstrom": 1.089}
{"bond": "C5-H23", "length_angstrom": 1.089}
{"bond": "C5-H24", "length_angstrom": 1.087}
{"bond": "C6-H25", "length_angstrom": 1.096}
{"bond": "C7-H26", "length_angstrom": 1.094}
{"bond": "C7-H27", "length_angstrom": 1.091}
{"bond": "C8-H28", "length_angstrom": 1.090}
{"bond": "C8-H29", "length_angstrom": 1.094}
{"bond": "C9-H30", "length_angstrom": 1.088}
{"bond": "C9-H31", "length_angstrom": 1.093}
{"bond": "C10-H32", "length_angstrom": 1.096}
{"bond": "O13-H33", "length_angstrom": 0.972}
{"bond": "C14-H34", "length_angstrom": 1.101}

{"angle": "C1-N2-C3", "value_degrees": 109.9}
{"angle": "C1-N2-C4", "value_degrees": 114.8}
{"angle": "C3-N2-C4", "value_degrees": 112.0}
{"angle": "N2-C4-C5", "value_degrees": 115.2}
{"angle": "N2-C4-O15", "value_degrees": 113.1}
{"angle": "C5-C4-O15", "value_degrees": 105.2}
{"angle": "C4-C5-C6", "value_degrees": 103.2}
{"angle": "C5-C6-C7", "value_degrees": 121.1}
{"angle": "C5-C6-C14", "value_degrees": 100.3}
{"angle": "C7-C6-C14", "value_degrees": 110.4}
{"angle": "C6-C7-C8", "value_degrees": 108.1}
{"angle": "C7-C8-C9", "value_degrees": 112.8}
{"angle": "C8-C9-C10", "value_degrees": 112.8}
{"angle": "C9-C10-C11", "value_degrees": 111.4}

**CN(C)[C@H]1C[C@@H]2CCC[C@H](C(=O)O)[C@@H]2O1**

{"bond": "C1-N2", "length_angstrom": 1.457}
{"bond": "N2-C3", "length_angstrom": 1.456}
{"bond": "N2-C4", "length_angstrom": 1.435}
{"bond": "C4-C5", "length_angstrom": 1.535}
{"bond": "C5-C6", "length_angstrom": 1.527}
{"bond": "C6-C7", "length_angstrom": 1.528}
{"bond": "C7-C8", "length_angstrom": 1.522}
{"bond": "C8-C9", "length_angstrom": 1.523}
{"bond": "C9-C10", "length_angstrom": 1.521}
{"bond": "C10-C11", "length_angstrom": 1.510}
{"bond": "C11=O12", "length_angstrom": 1.201}
{"bond": "C11-O13", "length_angstrom": 1.353}
{"bond": "C10-C14", "length_angstrom": 1.525}
{"bond": "C14-O15", "length_angstrom": 1.423}
{"bond": "O15-C4", "length_angstrom": 1.447}
{"bond": "C14-C6", "length_angstrom": 1.527}
{"bond": "C1-H16", "length_angstrom": 1.097}
{"bond": "C1-H17", "length_angstrom": 1.089}
{"bond": "C1-H18", "length_angstrom": 1.088}
{"bond": "C3-H19", "length_angstrom": 1.087}
{"bond": "C3-H20", "length_angstrom": 1.088}
{"bond": "C3-H21", "length_angstrom": 1.097}
{"bond": "C4-H22", "length_angstrom": 1.090}
{"bond": "C5-H23", "length_angstrom": 1.088}
{"bond": "C5-H24", "length_angstrom": 1.089}
{"bond": "C6-H25", "length_angstrom": 1.092}
{"bond": "C7-H26", "length_angstrom": 1.091}
{"bond": "C7-H27", "length_angstrom": 1.094}
{"bond": "C8-H28", "length_angstrom": 1.090}
{"bond": "C8-H29", "length_angstrom": 1.095}
{"bond": "C9-H30", "length_angstrom": 1.089}
{"bond": "C9-H31", "length_angstrom": 1.091}
{"bond": "C10-H32", "length_angstrom": 1.096}
{"bond": "O13-H33", "length_angstrom": 0.965}
{"bond": "C14-H34", "length_angstrom": 1.096}

{"angle": "C1-N2-C3", "value_degrees": 109.5}
{"angle": "C1-N2-C4", "value_degrees": 111.3}
{"angle": "C3-N2-C4", "value_degrees": 114.1}
{"angle": "N2-C4-C5", "value_degrees": 114.3}
{"angle": "N2-C4-O15", "value_degrees": 113.3}
{"angle": "C5-C4-O15", "value_degrees": 105.7}
{"angle": "C4-C5-C6", "value_degrees": 103.8}
{"angle": "C5-C6-C7", "value_degrees": 111.6}
{"angle": "C5-C6-C14", "value_degrees": 99.9}
{"angle": "C7-C6-C14", "value_degrees": 112.2}
{"angle": "C6-C7-C8", "value_degrees": 112.2}
{"angle": "C7-C8-C9", "value_degrees": 110.1}
{"angle": "C8-C9-C10", "value_degrees": 110.3}
{"angle": "C9-C10-C11", "value_degrees": 111.6}

**CN(C)[C@H]1C[C@H]2CCCC[C@]21S(N)(=O)=O**

{"bond": "C1-N2", "length_angstrom": 1.453}
{"bond": "N2-C3", "length_angstrom": 1.454}
{"bond": "N2-C4", "length_angstrom": 1.442}
{"bond": "C4-C5", "length_angstrom": 1.541}
{"bond": "C5-C6", "length_angstrom": 1.543}
{"bond": "C6-C7", "length_angstrom": 1.517}
{"bond": "C7-C8", "length_angstrom": 1.524}
{"bond": "C8-C9", "length_angstrom": 1.523}
{"bond": "C9-C10", "length_angstrom": 1.525}
{"bond": "C10-C11", "length_angstrom": 1.536}
{"bond": "C11-S12", "length_angstrom": 1.780}
{"bond": "S12-N13", "length_angstrom": 1.651}
{"bond": "S12=O14", "length_angstrom": 1.433}
{"bond": "S12=O15", "length_angstrom": 1.432}
{"bond": "C11-C4", "length_angstrom": 1.563}
{"bond": "C11-C6", "length_angstrom": 1.554}
{"bond": "C1-H16", "length_angstrom": 1.088}
{"bond": "C1-H17", "length_angstrom": 1.088}
{"bond": "C1-H18", "length_angstrom": 1.102}
{"bond": "C3-H19", "length_angstrom": 1.089}
{"bond": "C3-H20", "length_angstrom": 1.087}
{"bond": "C3-H21", "length_angstrom": 1.102}
{"bond": "C4-H22", "length_angstrom": 1.101}
{"bond": "C5-H23", "length_angstrom": 1.087}
{"bond": "C5-H24", "length_angstrom": 1.090}
{"bond": "C6-H25", "length_angstrom": 1.090}
{"bond": "C7-H26", "length_angstrom": 1.093}
{"bond": "C7-H27", "length_angstrom": 1.093}
{"bond": "C8-H28", "length_angstrom": 1.090}
{"bond": "C8-H29", "length_angstrom": 1.094}
{"bond": "C9-H30", "length_angstrom": 1.091}
{"bond": "C9-H31", "length_angstrom": 1.091}
{"bond": "C10-H32", "length_angstrom": 1.091}
{"bond": "C10-H33", "length_angstrom": 1.091}
{"bond": "N13-H34", "length_angstrom": 1.010}
{"bond": "N13-H35", "length_angstrom": 1.010}

{"angle": "C1-N2-C3", "value_degrees": 110.0}
{"angle": "C1-N2-C4", "value_degrees": 109.7}
{"angle": "C3-N2-C4", "value_degrees": 111.4}
{"angle": "N2-C4-C5", "value_degrees": 116.6}
{"angle": "N2-C4-C11", "value_degrees": 119.0}
{"angle": "C5-C4-C11", "value_degrees": 87.5}
{"angle": "C4-C5-C6", "value_degrees": 88.9}
{"angle": "C5-C6-C7", "value_degrees": 120.9}
{"angle": "C5-C6-C11", "value_degrees": 87.8}
{"angle": "C7-C6-C11", "value_degrees": 118.4}
{"angle": "C6-C7-C8", "value_degrees": 112.8}
{"angle": "C7-C8-C9", "value_degrees": 110.2}
{"angle": "C8-C9-C10", "value_degrees": 110.6}
{"angle": "C9-C10-C11", "value_degrees": 113.7}

**CN(C)[C@H]1C[C@H]2CCCC[C@@]21S(N)(=O)=O**

{"bond": "C1-N2", "length_angstrom": 1.457}
{"bond": "N2-C3", "length_angstrom": 1.455}
{"bond": "N2-C4", "length_angstrom": 1.449}
{"bond": "C4-C5", "length_angstrom": 1.555}
{"bond": "C5-C6", "length_angstrom": 1.542}
{"bond": "C6-C7", "length_angstrom": 1.510}
{"bond": "C7-C8", "length_angstrom": 1.542}
{"bond": "C8-C9", "length_angstrom": 1.543}
{"bond": "C9-C10", "length_angstrom": 1.547}
{"bond": "C10-C11", "length_angstrom": 1.522}
{"bond": "C11-S12", "length_angstrom": 1.808}
{"bond": "S12-N13", "length_angstrom": 1.645}
{"bond": "S12=O14", "length_angstrom": 1.432}
{"bond": "S12=O15", "length_angstrom": 1.431}
{"bond": "C11-C4", "length_angstrom": 1.572}
{"bond": "C11-C6", "length_angstrom": 1.538}
{"bond": "C1-H16", "length_angstrom": 1.100}
{"bond": "C1-H17", "length_angstrom": 1.090}
{"bond": "C1-H18", "length_angstrom": 1.089}
{"bond": "C3-H19", "length_angstrom": 1.089}
{"bond": "C3-H20", "length_angstrom": 1.087}
{"bond": "C3-H21", "length_angstrom": 1.100}
{"bond": "C4-H22", "length_angstrom": 1.103}
{"bond": "C5-H23", "length_angstrom": 1.083}
{"bond": "C5-H24", "length_angstrom": 1.088}
{"bond": "C6-H25", "length_angstrom": 1.097}
{"bond": "C7-H26", "length_angstrom": 1.090}
{"bond": "C7-H27", "length_angstrom": 1.091}
{"bond": "C8-H28", "length_angstrom": 1.094}
{"bond": "C8-H29", "length_angstrom": 1.091}
{"bond": "C9-H30", "length_angstrom": 1.086}
{"bond": "C9-H31", "length_angstrom": 1.091}
{"bond": "C10-H32", "length_angstrom": 1.094}
{"bond": "C10-H33", "length_angstrom": 1.091}
{"bond": "N13-H34", "length_angstrom": 1.011}
{"bond": "N13-H35", "length_angstrom": 1.015}

{"angle": "C1-N2-C3", "value_degrees": 110.1}
{"angle": "C1-N2-C4", "value_degrees": 109.4}
{"angle": "C3-N2-C4", "value_degrees": 110.9}
{"angle": "N2-C4-C5", "value_degrees": 120.9}
{"angle": "N2-C4-C11", "value_degrees": 121.4}
{"angle": "C5-C4-C11", "value_degrees": 88.5}
{"angle": "C4-C5-C6", "value_degrees": 85.2}
{"angle": "C5-C6-C7", "value_degrees": 135.6}
{"angle": "C5-C6-C11", "value_degrees": 90.2}
{"angle": "C7-C6-C11", "value_degrees": 114.4}
{"angle": "C6-C7-C8", "value_degrees": 103.7}
{"angle": "C7-C8-C9", "value_degrees": 115.2}
{"angle": "C8-C9-C10", "value_degrees": 116.5}
{"angle": "C9-C10-C11", "value_degrees": 110.0}